**Computed isomers of C5H8BrNO (gas phase, 298.15 K, ±0.18 kcal/mol)**

isomer: relative enthalpy (kcal/mol)
C=C[C@@H](Br)N/C=C/O: 3.4
C=C[C@@H](Br)N/C=C\O: 0.0